Enthalpies of isomers, calculated (gas phase, 298.15 K, ±1 kJ/mol)

**C4H12O2Si**

isomer	ΔH relative to the lowest isomer listed (kJ/mol)
CC[C@H](O)[C@@H](O)[SiH3]	0
CC[C@H](O)[C@H](O)[SiH3]	3

**C20H27N3O**

isomer	ΔH relative to the lowest isomer listed (kJ/mol)
C(#C[C@@]12CCC[C@@H]1CCC2)c1nc(O[C@]23CC[C@H]2CCCN3)c[nH]1	0
C(#C[C@@]12CCC[C@@H]1CCC2)c1nc(O[C@]23CC[C@@H]2CCCN3)c[nH]1	39
C(#C[C@@]12CCC[C@H]1CCC2)c1nc(O[C@]23CC[C@H]2CCCN3)c[nH]1	44
C(#C[C@@]12CCC[C@H]1CCC2)c1nc(O[C@]23CC[C@@H]2CCCN3)c[nH]1	76

**C13H13NO2**

isomer	ΔH relative to the lowest isomer listed (kJ/mol)
C=CO[C@H](C#N)/C=C/c1ccc(OC)cc1	0
C=CO[C@H](C#N)/C=C\c1ccc(OC)cc1	4

**C7H10O4**

isomer	ΔH relative to the lowest isomer listed (kJ/mol)
COC(=O)/C=C(\O)C[C@H]1CO1	0
COC(=O)/C=C(/O)C[C@H]1CO1	22